Enthalpies of homolysis of CCC1CCC(C2CC2)C(C2CC2)C1 (computed, gas phase, 298.15 K, ±0.6 kcal/mol):

bond	radicals formed	enthalpy of homolysis (kcal/mol)
C-C	[CH3] + [CH2]C1CCC(C2CC2)C(C2CC2)C1	89.2
C-C	[CH2]C + [CH]1CCC(C2CC2)C(C2CC2)C1	87.8
C-C	CCC1CC[CH]C(C2CC2)C1 + [CH]1CC1	97.9
C-C	CCC1C[CH]C(C2CC2)CC1 + [CH]1CC1	97.7
C-H	[CH2]CC1CCC(C2CC2)C(C2CC2)C1 + [H]	100.9
C-H	C[CH]C1CCC(C2CC2)C(C2CC2)C1 + [H]	98.6
C-H	CC[C]1CCC(C2CC2)C(C2CC2)C1 + [H]	97.7
C-H	CCC1[CH]CC(C2CC2)C(C2CC2)C1 + [H]	99.0
C-H	CCC1C[CH]C(C2CC2)C(C2CC2)C1 + [H]	98.9
C-H	CCC1CC[C](C2CC2)C(C2CC2)C1 + [H]	96.5
C-H	CCC1CCC([C]2CC2)C(C2CC2)C1 + [H]	106.2
C-H	CCC1CCC(C2[CH]C2)C(C2CC2)C1 + [H]	108.5
C-H	CCC1CCC(C2CC2)[C](C2CC2)C1 + [H]	97.8
C-H	CCC1CCC(C2CC2)C([C]2CC2)C1 + [H]	106.2
C-H	CCC1CCC(C2CC2)C(C2[CH]C2)C1 + [H]	108.5
C-H	CCC1[CH]C(C2CC2)C(C2CC2)CC1 + [H]	99.2